## Tautomeric equilibria (calculated, isolated molecules, 298.15 K, from a machine-learned potential, ±0.3 kcal/mol)

tautomer A,tautomer B,ΔH (A to B) (kcal/mol),ΔG (A to B) (kcal/mol),B at equilibrium (%)
C=C(C)C(=C)O,C=C(C)C(C)=O,-11.1,-11.8,>99
C=C(O)OCC#CCN,CC(=O)OCC#CCN,-26.1,-26.8,>99